## Enthalpies of isomers of C10H16, computed (isolated molecules, 298.15 K, from a machine-learned potential, ±0.2 kcal/mol)

isomer              enthalpy above the lowest of these (kcal/mol)
C=C(/C=C\C1CCC1)CC  3.1
C=C(/C=C/C1CCC1)CC  0.0